Vibrations of C=C[C@@H]1CCC[C@@H]2O[C@@H]3NCCC[C@H]3[C@@]12C[C@H]1COC[C@H]1Br, C18H28BrNO2, calculated (gas phase, harmonic):

Vibrational wavenumbers, cm⁻¹: 38, 54, 68, 76, 96, 97, 116, 124, 150, 164, 174, 184, 216, 242, 259, 266, 291, 310, 319, 339, 346, 374, 408, 444, 466, 468, 507, 522, 532, 553, 587, 604, 624, 651, 665, 720, 749, 764, 818, 825, 844, 855, 883, 890, 900, 920, 928, 931, 937, 945, 973, 975, 980, 988, 1003, 1023, 1030, 1048, 1058, 1064, 1072, 1085, 1108, 1110, 1124, 1127, 1137, 1140, 1160, 1166, 1182, 1187, 1195, 1202, 1208, 1218, 1226, 1241, 1251, 1262, 1275, 1279, 1290, 1294, 1302, 1320, 1323, 1334, 1340, 1344, 1357, 1360, 1363, 1370, 1380, 1386, 1390, 1394, 1401, 1414, 1417, 1429, 1441, 1459, 1472, 1482, 1485, 1494, 1500, 1506, 1509, 1516, 1519, 1521, 1528, 1688, 2887, 2910, 2987, 3004, 3019, 3025, 3025, 3035, 3040, 3040, 3049, 3052, 3061, 3063, 3078, 3079, 3084, 3088, 3100, 3104, 3105, 3120, 3124, 3148, 3159, 3162, 3241, 3538
Zero-point energy: 278.8 kcal/mol
Entropy at 298.15 K (vibrations below 60 cm^-1 counted as 60): 611.0 J/(mol K)
Rotational constants (GHz): 0.309, 0.193, 0.154